Heats of reaction, computed (isolated molecules, 298.15 K, from a machine-learned potential, ±0.6 kcal/mol)

| reaction | type | heat of reaction (kcal/mol) | ΔG (kcal/mol) | log10 K |
| --- | --- | --- | --- | --- |
| C#CCOC(=O)C(N)C=C ⇌ C#CCOC(=O)C(N)C#C + hydrogen ([H][H]) | reverse of the hydrogenation of the C#C bond to C=C | 44.0 | 35.0 | -25.7 |